# Computed heats of reaction (gas phase, 298.15 K, machine-learned potential, ±0.03 eV)

reaction: type; ΔH (eV); ΔG (eV); log10 K
- CCN1CCC(CO)C1 + ClCl → CCN1CC(Cl)C(CO)C1 + Cl: chlorination of a saturated carbon; -1.305; -1.280; 21.6
- CCN1CCC(CO)C1 + C → CC + CN1CCC(CO)C1: exchange of groups with methane; 0.177; 0.143; -2.4
- CCN1CCC(CO)C1 + C → CCN1CCC(C)C1 + CO: exchange of groups with methane; 0.371; 0.249; -4.2
- CCN1CCC(CO)C1 + ClCl → CCN1CCC(CO)C1Cl + Cl: chlorination of a saturated carbon; -1.512; -1.517; 25.6